# Enthalpies of homolysis of C=COCC(=C)B(O)O (calculated, isolated molecules, 298.15 K, from a machine-learned potential, ±2 kJ/mol)

bond: radicals formed | enthalpy of homolysis (kJ/mol)
C-O: vinyl radical ([CH]=C) + C=C(C[O])B(O)O | 420.4
C-O: C=C[O] + [CH2]C(=C)B(O)O | 226.8
C-C: [CH2]OC=C + C=[C]B(O)O | 391.8
C-B: C=[C]COC=C + O[B]O | 486.4
B-O: C=COCC(=C)[B]O + hydroxyl radical ([OH]) | 631.3
C-H: [CH]=COCC(=C)B(O)O + hydrogen atom ([H]) | 474.1
C-H: C=[C]OCC(=C)B(O)O + hydrogen atom ([H]) | 464.4
C-H: C=CO[CH]C(=C)B(O)O + hydrogen atom ([H]) | 350.6
C-H: [CH]=C(COC=C)B(O)O + hydrogen atom ([H]) | 459.8
O-H: C=COCC(=C)B([O])O + hydrogen atom ([H]) | 491.3